## Conformers, calculated (isolated molecules, atoms numbered as in the SMILES, hydrogens last, ±0.004 eV)

### C[Si](C)(C)[C@H](O)/C=C/CC#N

conformer	shape	ΔE (eV)
1	C1-Si2-C5-O6 -59°; Si2-C5-O6-H22 179°; Si2-C5-C7-C8 105°; C7-C8-C9-C10 2°	0.000
2	C1-Si2-C5-O6 -57°; Si2-C5-O6-H22 -177°; Si2-C5-C7-C8 -111°; C7-C8-C9-C10 0°	0.048
3	C1-Si2-C5-O6 -56°; Si2-C5-O6-H22 180°; Si2-C5-C7-C8 -110°; C7-C8-C9-C10 124°	0.072
4	C1-Si2-C5-O6 -178°; Si2-C5-O6-H22 55°; Si2-C5-C7-C8 108°; C7-C8-C9-C10 117°	0.089

### C[Si](C)(C)[C@H](O)/C=C/CN

conformer	shape	ΔE (eV)
1	C1-Si2-C5-O6 60°; Si2-C5-O6-H21 -175°; Si2-C5-C7-C8 104°; C7-C8-C9-N10 115°; C8-C9-N10-H26 63°	0.000
2	C1-Si2-C5-O6 -61°; Si2-C5-O6-H21 -176°; Si2-C5-C7-C8 104°; C7-C8-C9-N10 0°; C8-C9-N10-H26 58°	0.006
3	C1-Si2-C5-O6 -179°; Si2-C5-O6-H21 -174°; Si2-C5-C7-C8 105°; C7-C8-C9-N10 -5°; C8-C9-N10-H26 -67°	0.008
4	C1-Si2-C5-O6 -57°; Si2-C5-O6-H21 -177°; Si2-C5-C7-C8 -113°; C7-C8-C9-N10 -122°; C8-C9-N10-H26 -176°	0.023
5	C1-Si2-C5-O6 -176°; Si2-C5-O6-H21 -173°; Si2-C5-C7-C8 -112°; C7-C8-C9-N10 -4°; C8-C9-N10-H26 -66°	0.038